# Calculated bond dissociation enthalpies (gas phase, 298.15 K, some bonds left out, from a machine-learned potential, ±2 kJ/mol)

## C=Cc1ccc2cc(Cc3ccccc3)oc2c1

bond: radicals formed; bond dissociation enthalpy (kJ/mol)
C-C: vinyl radical, [CH]=C + [c]1ccc2cc(Cc3ccccc3)oc2c1; 486.3
C-C: C=Cc1ccc2c[c]oc2c1 + benzyl radical, [CH2]c1ccccc1; 421.7
C-C: [CH2]c1cc2ccc(C=C)cc2o1 + phenyl radical, [c]1ccccc1; 363.2
C-H: [CH]=Cc1ccc2cc(Cc3ccccc3)oc2c1 + hydrogen atom, [H]; 468.6
C-H: C=[C]c1ccc2cc(Cc3ccccc3)oc2c1 + hydrogen atom, [H]; 429.8
C-H: C=Cc1[c]cc2cc(Cc3ccccc3)oc2c1 + hydrogen atom, [H]; 473.6
C-H: C=Cc1c[c]c2cc(Cc3ccccc3)oc2c1 + hydrogen atom, [H]; 474.6
C-H: C=Cc1ccc2[c]c(Cc3ccccc3)oc2c1 + hydrogen atom, [H]; 504.9
C-H: C=Cc1ccc2cc([CH]c3ccccc3)oc2c1 + hydrogen atom, [H]; 332.9
C-H: C=Cc1ccc2cc(Cc3[c]cccc3)oc2c1 + hydrogen atom, [H]; 472.3
C-H: C=Cc1ccc2cc(Cc3c[c]ccc3)oc2c1 + hydrogen atom, [H]; 471.5
C-H: C=Cc1ccc2cc(Cc3cc[c]cc3)oc2c1 + hydrogen atom, [H]; 472.5
C-H: C=Cc1[c]c2oc(Cc3ccccc3)cc2cc1 + hydrogen atom, [H]; 479.3

## COc1ccc(C2CC=CC(=O)C2)cc1

C-O: methyl radical, [CH3] + [O]c1ccc(C2CC=CC(=O)C2)cc1; 270.7
C-O: methoxy radical, C[O] + O=C1C=CCC(c2cc[c]cc2)C1; 426.8
C-C: COc1cc[c]cc1 + O=C1C=CC[CH]C1; 427.3
C-H: [CH2]Oc1ccc(C2CC=CC(=O)C2)cc1 + hydrogen atom, [H]; 408.7
C-H: COc1[c]cc(C2CC=CC(=O)C2)cc1 + hydrogen atom, [H]; 471.3
C-H: COc1c[c]c(C2CC=CC(=O)C2)cc1 + hydrogen atom, [H]; 467.7
C-H: COc1ccc([C]2CC=CC(=O)C2)cc1 + hydrogen atom, [H]; 366.6
C-H: COc1ccc(C2[CH]C=CC(=O)C2)cc1 + hydrogen atom, [H]; 347.1
C-H: COc1ccc(C2C[C]=CC(=O)C2)cc1 + hydrogen atom, [H]; 452.6
C-H: COc1ccc(C2CC=[C]C(=O)C2)cc1 + hydrogen atom, [H]; 472.6
C-H: COc1ccc(C2[CH]C(=O)C=CC2)cc1 + hydrogen atom, [H]; 388.2

## COC(=O)COCOCC(F)(F)F

C-O: methyl radical, [CH3] + [O]C(=O)COCOCC(F)(F)F; 373.7
C-O: methoxy radical, C[O] + O=[C]COCOCC(F)(F)F; 419.8
C-C: CO[C]=O + [CH2]OCOCC(F)(F)F; 376.7
C-O: [CH2]C(=O)OC + [O]COCC(F)(F)F; 334.2
C-O: COC(=O)C[O] + [CH2]OCC(F)(F)F; 387.8
C-O: [CH2]OCC(=O)OC + [O]CC(F)(F)F; 384.2
C-O: COC(=O)COC[O] + [CH2]C(F)(F)F; 354.0
C-C: [CH2]OCOCC(=O)OC + F[C](F)F; 408.4
C-F: COC(=O)COCOC[C](F)F + fluorine atom, [F]; 535.3
C-H: [CH2]OC(=O)COCOCC(F)(F)F + hydrogen atom, [H]; 417.6
C-H: COC(=O)[CH]OCOCC(F)(F)F + hydrogen atom, [H]; 380.7
C-H: COC(=O)CO[CH]OCC(F)(F)F + hydrogen atom, [H]; 419.7
C-H: COC(=O)COCO[CH]C(F)(F)F + hydrogen atom, [H]; 408.0

## O=C(Nc1ccccc1)C1CCOCO1

C-N: O=[C]C1CCOCO1 + [NH]c1ccccc1; 368.7
C-N: [NH]C(=O)C1CCOCO1 + phenyl radical, [c]1ccccc1; 480.7
C-C: O=[C]Nc1ccccc1 + [CH]1CCOCO1; 365.0
N-H: O=C([N]c1ccccc1)C1CCOCO1 + hydrogen atom, [H]; 420.5
C-H: O=C(Nc1[c]cccc1)C1CCOCO1 + hydrogen atom, [H]; 473.7
C-H: O=C(Nc1c[c]ccc1)C1CCOCO1 + hydrogen atom, [H]; 471.0
C-H: O=C(Nc1cc[c]cc1)C1CCOCO1 + hydrogen atom, [H]; 474.4
C-H: O=C(Nc1ccccc1)[C]1CCOCO1 + hydrogen atom, [H]; 372.7
C-H: O=C(Nc1ccccc1)C1[CH]COCO1 + hydrogen atom, [H]; 426.1
C-H: O=C(Nc1ccccc1)C1C[CH]OCO1 + hydrogen atom, [H]; 405.9

## ON1CCOC(c2ccccc2)C1

N-O: hydroxyl radical, [OH] + c1ccc(C2C[N]CCO2)cc1; 262.1
C-C: ON1C[CH]OCC1 + phenyl radical, [c]1ccccc1; 423.3
O-H: [O]N1CCOC(c2ccccc2)C1 + hydrogen atom, [H]; 315.1
C-H: ON1[CH]COC(c2ccccc2)C1 + hydrogen atom, [H]; 403.2
C-H: ON1C[CH]OC(c2ccccc2)C1 + hydrogen atom, [H]; 406.7
C-H: ON1CCO[C](c2ccccc2)C1 + hydrogen atom, [H]; 361.2
C-H: ON1CCOC(c2[c]cccc2)C1 + hydrogen atom, [H]; 475.0
C-H: ON1CCOC(c2c[c]ccc2)C1 + hydrogen atom, [H]; 470.7
C-H: ON1CCOC(c2cc[c]cc2)C1 + hydrogen atom, [H]; 472.2
C-H: ON1[CH]C(c2ccccc2)OCC1 + hydrogen atom, [H]; 405.0

## CNC1Cc2snnc21

C-N: methyl radical, [CH3] + [NH]C1Cc2snnc21; 347.9
C-N: C[NH] + [CH]1Cc2snnc21; 337.0
C-H: [CH2]NC1Cc2snnc21 + hydrogen atom, [H]; 391.0
N-H: C[N]C1Cc2snnc21 + hydrogen atom, [H]; 396.9
C-H: CN[C]1Cc2snnc21 + hydrogen atom, [H]; 373.5
C-H: CNC1[CH]c2snnc21 + hydrogen atom, [H]; 385.0

## CC(=O)Nc1ncc(Cl)cn1

C-C: methyl radical, [CH3] + O=[C]Nc1ncc(Cl)cn1; 371.3
C-N: acetyl radical, C[C]=O + [NH]c1ncc(Cl)cn1; 379.5
C-N: CC([NH])=O + Clc1cn[c]nc1; 472.5
C-Cl: CC(=O)Nc1nc[c]cn1 + chlorine atom, [Cl]; 407.8
C-H: [CH2]C(=O)Nc1ncc(Cl)cn1 + hydrogen atom, [H]; 410.2
N-H: CC(=O)[N]c1ncc(Cl)cn1 + hydrogen atom, [H]; 442.8
C-H: CC(=O)Nc1n[c]c(Cl)cn1 + hydrogen atom, [H]; 452.6

## CCOc1ccccc1Sc1cc(C=NO)nnn1

C-C: methyl radical, [CH3] + [CH2]Oc1ccccc1Sc1cc(C=NO)nnn1; 380.8
C-O: ethyl radical, [CH2]C + [O]c1ccccc1Sc1cc(C=NO)nnn1; 285.4
C-O: CC[O] + ON=Cc1cc(Sc2[c]cccc2)nnn1; 436.4
C-S: CCOc1[c]cccc1 + ON=Cc1cc([S])nnn1; 378.3
C-S: CCOc1ccccc1[S] + ON=Cc1c[c]nnn1; 334.3
C-C: CCOc1ccccc1Sc1c[c]nnn1 + [CH]=NO; 452.9
N-O: CCOc1ccccc1Sc1cc(C=[N])nnn1 + hydroxyl radical, [OH]; 266.9
C-H: C[CH]Oc1ccccc1Sc1cc(C=NO)nnn1 + hydrogen atom, [H]; 404.4
C-H: CCOc1[c]cccc1Sc1cc(C=NO)nnn1 + hydrogen atom, [H]; 471.4
C-H: CCOc1c[c]ccc1Sc1cc(C=NO)nnn1 + hydrogen atom, [H]; 471.8
C-H: CCOc1cc[c]cc1Sc1cc(C=NO)nnn1 + hydrogen atom, [H]; 477.0
C-H: CCOc1ccc[c]c1Sc1cc(C=NO)nnn1 + hydrogen atom, [H]; 475.3
C-H: CCOc1ccccc1Sc1[c]c(C=NO)nnn1 + hydrogen atom, [H]; 471.1
C-H: CCOc1ccccc1Sc1cc([C]=NO)nnn1 + hydrogen atom, [H]; 449.1
O-H: CCOc1ccccc1Sc1cc(C=N[O])nnn1 + hydrogen atom, [H]; 345.3